Enthalpies of isomers (calculated, gas phase, 298.15 K)

C9H7F3O3S (±0.3 kcal/mol)

isomer: enthalpy above the lowest of these (kcal/mol)
- O=C(/C=C(\O)c1cccs1)COC(F)(F)F: 0.0
- O=C(/C=C(/O)c1cccs1)COC(F)(F)F: 14.2

C7H9N3O3S2 (±0.2 kcal/mol)

- O=S(=O)(c1c[nH]nn1)[C@@H]1CO[C@H]2SC[C@@H]12: 0.0
- O=S(=O)(c1c[nH]nn1)[C@@H]1CO[C@@H]2SC[C@@H]21: 3.1
- O=S(=O)(c1c[nH]nn1)[C@@H]1CO[C@@H]2SC[C@H]21: 28.1
- O=S(=O)(c1c[nH]nn1)[C@@H]1CO[C@H]2SC[C@H]12: 28.2

C12H11ClF3NO (±0.3 kcal/mol)

- C=C[C@@H](N/C=C\c1ccc(Cl)cc1)OC(F)(F)F: 0.0
- C=C[C@@H](N/C=C/c1ccc(Cl)cc1)OC(F)(F)F: 0.0

C6H6ClNO2 (±0.2 kcal/mol)

- N#CC[C@@H]1C(=O)OC[C@@H]1Cl: 0.0
- N#CC[C@@H]1C(=O)OC[C@H]1Cl: 0.3

C7H16N2O2 (±0.5 kcal/mol)

- CC(C)(C)CNC(=O)[C@@H](N)O: 0.0
- CC[C@@H](N)C(=O)OCN(C)C: 22.9
- CN(C)CN(C=O)CCCO: 29.8
- CC(C)(C)C[C@@H](CN)[N+](=O)[O-]: 73.6

C14H16 (±0.2 kcal/mol)

- Cc1ccc(/C=C/C=C\C2CC2)cc1: 0.0
- Cc1ccc(/C=C/C=C/C2CC2)cc1: 0.2
- Cc1ccc(/C=C\C=C\C2CC2)cc1: 1.2
- Cc1ccc(/C=C\C=C/C2CC2)cc1: 2.4

C7H11NO4 (±0.5 kcal/mol)

- CC(=O)OC(=O)CCC(=O)CN: 0.0
- COC(=O)C(=O)CCC(=O)CN: 17.1

C6H11NO2 (±0.19 kcal/mol)

- C/C=C(\O)CNC(C)=O: 0.0
- C/C=C(/O)CNC(C)=O: 2.6